Deprotonation enthalpies (computed, isolated molecules, 298.15 K, ±0.5 kcal/mol):

CP(C)C1(NS(=O)(=O)c2ccnnn2)CCCCC1:

ion formed	atom	deprotonation enthalpy (kcal/mol)
CP(C)C1([N-]S(=O)(=O)c2ccnnn2)CCCCC1	N	329.1

CSc1cccc(C(=O)OCS)c1:

ion formed	atom	deprotonation enthalpy (kcal/mol)
CSc1cccc(C(=O)OC[S-])c1	S	341.7

C#CCC(C)CSC:

ion formed	atom	deprotonation enthalpy (kcal/mol)
[C-]#CCC(C)CSC	C	374.6

NCCC=NC[N+](=O)[O-]:

ion formed	atom	deprotonation enthalpy (kcal/mol)
NCCC=N[CH-][N+](=O)[O-]	C	341.9

Oc1ccc(-c2ccccc2)cc1:

ion formed	atom	deprotonation enthalpy (kcal/mol)
[O-]c1ccc(-c2ccccc2)cc1	O	343.0

CC(=O)NCC(=S)OCC(F)F:

ion formed	atom	deprotonation enthalpy (kcal/mol)
CC(=O)[N-]CC(=S)OCC(F)F	N	347.9

CC(=O)OC(C[SiH3])B(O)O:

ion formed	atom	deprotonation enthalpy (kcal/mol)
CC(=O)OC(C[SiH3])B([O-])O	O	349.4
[CH2-]C(=O)OC(C[SiH3])B(O)O	C	363.2

OC(O)Cc1ccncc1:

ion formed	atom	deprotonation enthalpy (kcal/mol)
[O-]C(O)Cc1ccncc1	O	354.3

CC1CNCC1(F)CN:

ion formed	atom	deprotonation enthalpy (kcal/mol)
CC1CNCC1(F)C[NH-]	N	382.1
CC1C[N-]CC1(F)CN	N	382.8

OC=CC=Cc1ccncc1:

ion formed	atom	deprotonation enthalpy (kcal/mol)
[O-]C=CC=Cc1ccncc1	O	329.6

CC(=O)OC1CC(C(F)(F)F)CCC1=O:

ion formed	atom	deprotonation enthalpy (kcal/mol)
CC(=O)OC1CC(C(F)(F)F)C[CH-]C1=O	C	354.0
CC(=O)O[C-]1CC(C(F)(F)F)CCC1=O	C	355.1
[CH2-]C(=O)OC1CC(C(F)(F)F)CCC1=O	C	360.2